## Conformers of C[C@]1(C(F)(F)F)[C@H](NO)CCC[C@]1(Cl)Br, calculated (gas phase, atoms numbered as in the SMILES, hydrogens last, ±0.4 kJ/mol)

conformer: shape | ΔE (kJ/mol)
- 1: C1-C2-C3-F4 -39°; C2-C7-N8-O9 167°; C7-N8-O9-H21 126°; C1 on C2 axial; C3 on C2 equatorial; N8 on C7 equatorial; Cl14 on C13 axial; Br15 on C13 equatorial | 0.00
- 2: C1-C2-C3-F4 -34°; C2-C7-N8-O9 168°; C7-N8-O9-H21 -121°; C1 on C2 axial; C3 on C2 equatorial; N8 on C7 equatorial; Cl14 on C13 axial; Br15 on C13 equatorial | 3.35
- 3: C1-C2-C3-F4 74°; C2-C7-N8-O9 98°; C7-N8-O9-H21 -113°; C1 on C2 axial; C3 on C2 equatorial; N8 on C7 equatorial; Cl14 on C13 axial; Br15 on C13 equatorial | 3.38
- 4: C1-C2-C3-F4 -38°; C2-C7-N8-O9 -87°; C7-N8-O9-H21 133°; C1 on C2 axial; C3 on C2 equatorial; N8 on C7 equatorial; Cl14 on C13 axial; Br15 on C13 equatorial | 6.25
- 5: C1-C2-C3-F4 -74°; C2-C7-N8-O9 156°; C7-N8-O9-H21 128°; C1 on C2 equatorial; C3 on C2 axial; N8 on C7 axial; Cl14 on C13 equatorial; Br15 on C13 axial | 12.61